Conformers, calculated (gas phase, atoms numbered as in the SMILES, hydrogens last, from a machine-learned potential, ±0.4 kJ/mol)

**CP(C)c1cc(C(=O)c2nc(N)c(C(F)F)cc2O)cnc1Cl**

conformer: shape | relative energy (kJ/mol)
1: C1-P2-C4-C5 -108°; C5-C6-C7-O8 -27°; C6-C7-C9-N10 -10°; N10-C11-N12-H31 -142°; C11-C13-C14-F15 -62°; hydrogen bond O19-H···O8 1.71 Å | 0.0
2: C1-P2-C4-C5 107°; C5-C6-C7-O8 -28°; C6-C7-C9-N10 -8°; N10-C11-N12-H31 10°; C11-C13-C14-F15 61°; hydrogen bond O19-H···O8 1.71 Å | 0.4
3: C1-P2-C4-C5 5°; C5-C6-C7-O8 147°; C6-C7-C9-N10 -11°; N10-C11-N12-H31 -142°; C11-C13-C14-F15 -62°; hydrogen bond O19-H···O8 1.72 Å | 0.9
4: C1-P2-C4-C5 -107°; C5-C6-C7-O8 -147°; C6-C7-C9-N10 7°; N10-C11-N12-H31 -140°; C11-C13-C14-F15 -62°; hydrogen bond O19-H···O8 1.71 Å | 1.9

**C=CO[C@H](/C=C/[SiH3])OC**

1: C1-C2-O3-C4 179°; C2-O3-C4-C5 62°; O3-C4-C5-C6 -133°; O3-C4-O8-C9 -63° | 0.0
2: C1-C2-O3-C4 -9°; C2-O3-C4-C5 -166°; O3-C4-C5-C6 7°; O3-C4-O8-C9 57° | 0.3
3: C1-C2-O3-C4 -8°; C2-O3-C4-C5 -166°; O3-C4-C5-C6 -147°; O3-C4-O8-C9 49° | 1.7
4: C1-C2-O3-C4 9°; C2-O3-C4-C5 62°; O3-C4-C5-C6 -144°; O3-C4-O8-C9 -60° | 4.1
5: C1-C2-O3-C4 7°; C2-O3-C4-C5 -84°; O3-C4-C5-C6 126°; O3-C4-O8-C9 -67° | 4.5

**C=CO[C@H](/C=C\[SiH3])OC**

1: C1-C2-O3-C4 178°; C2-O3-C4-C5 62°; O3-C4-C5-C6 -132°; O3-C4-O8-C9 -65° | 0.0
2: C1-C2-O3-C4 -10°; C2-O3-C4-C5 -165°; O3-C4-C5-C6 1°; O3-C4-O8-C9 55° | 1.5
3: C1-C2-O3-C4 -175°; C2-O3-C4-C5 -168°; O3-C4-C5-C6 9°; O3-C4-O8-C9 60° | 2.4
4: C1-C2-O3-C4 6°; C2-O3-C4-C5 -82°; O3-C4-C5-C6 -151°; O3-C4-O8-C9 -73° | 4.8

**CN(C)Cc1ncnnc1Cc1ccnc2nnncc12**

1: C1-N2-C4-C5 -65°; N2-C4-C5-N6 129°; N9-C10-C11-C12 -88°; C10-C11-C12-C13 46° | 0.0
2: C1-N2-C4-C5 -64°; N2-C4-C5-N6 132°; N9-C10-C11-C12 118°; C10-C11-C12-C13 -47° | 1.7
3: C1-N2-C4-C5 -173°; N2-C4-C5-N6 -132°; N9-C10-C11-C12 -120°; C10-C11-C12-C13 45° | 1.8
4: C1-N2-C4-C5 -70°; N2-C4-C5-N6 111°; N9-C10-C11-C12 -39°; C10-C11-C12-C13 104° | 3.3
5: C1-N2-C4-C5 63°; N2-C4-C5-N6 -127°; N9-C10-C11-C12 -114°; C10-C11-C12-C13 -115° | 4.7